# Conformers (computed, isolated molecules, atoms numbered as in the SMILES, hydrogens last, from a machine-learned potential, ±0.1 kcal/mol)

## CC#CC[C@H](C#N)SC

conformer,shape,relative energy (kcal/mol)
1,C3-C4-C5-C6 -61°; C4-C5-S8-C9 71°,0.00
2,C3-C4-C5-C6 -62°; C4-C5-S8-C9 179°,0.03
3,C3-C4-C5-C6 -175°; C4-C5-S8-C9 66°,0.37
4,C3-C4-C5-C6 -174°; C4-C5-S8-C9 177°,0.47
5,C3-C4-C5-C6 60°; C4-C5-S8-C9 -175°,0.83

18
CC#CC[C@H](C#N)SC conformer 1, 0.00 kcal/mol
C 1.2983 0.6146 -3.5797
C 0.6397 0.1104 -2.3793
C 0.1071 -0.3101 -1.3827
C -0.5371 -0.7454 -0.1468
C -0.9277 0.4518 0.7360
C 0.2488 1.2330 1.1193
N 1.1938 1.8011 1.4688
S -1.8751 -0.0221 2.2102
C -0.5919 -0.8225 3.1876
H 1.9330 -0.1519 -4.0196
H 1.9202 1.4740 -3.3374
H 0.5655 0.9206 -4.3234
H 0.1303 -1.4029 0.4106
H -1.4469 -1.3053 -0.3601
H -1.5989 1.1021 0.1750
H 0.2362 -0.1392 3.3626
H -1.0563 -1.0702 4.1389
H -0.2390 -1.7378 2.7200

18
CC#CC[C@H](C#N)SC conformer 2, 0.03 kcal/mol
C -1.1816 -1.8897 3.2512
C -0.3965 -1.0552 2.3478
C 0.2651 -0.3750 1.6041
C 1.0315 0.4315 0.6599
C 0.2921 0.5924 -0.6764
C 0.0926 -0.6958 -1.3404
N -0.0666 -1.6912 -1.9079
S 1.2633 1.7074 -1.7293
C 0.2277 1.7059 -3.2009
H -0.5333 -2.3926 3.9657
H -1.7255 -2.6482 2.6921
H -1.9010 -1.2903 3.8053
H 2.0043 -0.0243 0.4733
H 1.2074 1.4282 1.0655
H -0.6883 1.0340 -0.4952
H -0.7661 2.0867 -2.9766
H 0.7106 2.3695 -3.9136
H 0.1644 0.7066 -3.6247

18
CC#CC[C@H](C#N)SC conformer 3, 0.37 kcal/mol
C 3.1489 1.2723 -1.3611
C 1.8700 1.1447 -0.6701
C 0.8160 1.0297 -0.0964
C -0.4697 0.8917 0.5770
C -1.4905 0.1157 -0.2748
C -2.7884 0.1052 0.4019
N -3.7848 0.0797 0.9894
S -0.9954 -1.5759 -0.7030
C -0.9841 -2.3292 0.9318
H 3.2916 0.4460 -2.0546
H 3.1932 2.2025 -1.9239
H 3.9719 1.2650 -0.6491
H -0.3462 0.3859 1.5352
H -0.8870 1.8765 0.7945
H -1.6059 0.6131 -1.2379
H -1.9437 -2.1917 1.4266
H -0.1759 -1.9401 1.5460
H -0.8199 -3.3912 0.7684

18
CC#CC[C@H](C#N)SC conformer 4, 0.47 kcal/mol
C 0.1215 3.6987 -0.7827
C 0.5084 2.2918 -0.7916
C 0.8205 1.1275 -0.8081
C 1.1942 -0.2834 -0.8113
C 0.4512 -1.0816 0.2721
C 0.9568 -2.4537 0.3196
N 1.3398 -3.5445 0.3620
S -1.3295 -1.0801 -0.0850
C -1.8936 -2.1302 1.2640
H -0.8588 3.8222 -0.3267
H 0.8381 4.2936 -0.2201
H 0.0763 4.0891 -1.7975
H 0.9814 -0.7313 -1.7827
H 2.2656 -0.3854 -0.6359
H 0.6189 -0.6189 1.2455
H -1.6780 -1.6739 2.2277
H -1.4420 -3.1179 1.2027
H -2.9707 -2.2221 1.1482

## CC#CC[C@H](C#N)c1ccc(C#N)cc1

conformer,shape,relative energy (kcal/mol)
1,C3-C4-C5-C6 63°; C4-C5-C8-C9 95°,0.00
2,C3-C4-C5-C6 64°; C4-C5-C8-C9 -83°,0.03
3,C3-C4-C5-C6 -60°; C4-C5-C8-C9 -81°,0.23

## CC(=O)[C@H](C#N)CN(C)C

conformer,shape,relative energy (kcal/mol)
1,C1-C2-C4-C5 62°; C2-C4-C7-N8 -45°; C4-C7-N8-C9 -66°,0.00
2,C1-C2-C4-C5 10°; C2-C4-C7-N8 57°; C4-C7-N8-C9 -140°,0.49
3,C1-C2-C4-C5 -125°; C2-C4-C7-N8 -61°; C4-C7-N8-C9 158°,1.34
4,C1-C2-C4-C5 25°; C2-C4-C7-N8 -177°; C4-C7-N8-C9 76°,1.59
5,C1-C2-C4-C5 -47°; C2-C4-C7-N8 179°; C4-C7-N8-C9 -165°,1.61

## CC(=O)[C@H](C#N)CS(C)(=O)=O

conformer,shape,relative energy (kcal/mol)
1,C1-C2-C4-C5 -79°; C2-C4-C7-S8 -68°; C4-C7-S8-C9 111°,0.00
2,C1-C2-C4-C5 -44°; C2-C4-C7-S8 -158°; C4-C7-S8-C9 -79°,0.62
3,C1-C2-C4-C5 -7°; C2-C4-C7-S8 69°; C4-C7-S8-C9 89°,0.77
4,C1-C2-C4-C5 -92°; C2-C4-C7-S8 -81°; C4-C7-S8-C9 159°,1.07

## CC(=O)[C@H](C#N)C[N+](=O)[O-]

conformer,shape,relative energy (kcal/mol)
1,C1-C2-C4-C5 -11°; C2-C4-C7-N8 65°; C4-C7-N8-O9 171°,0.00
2,C1-C2-C4-C5 -70°; C2-C4-C7-N8 -67°; C4-C7-N8-O9 -14°,0.08
3,C1-C2-C4-C5 -43°; C2-C4-C7-N8 -167°; C4-C7-N8-O9 -150°,1.12
4,C1-C2-C4-C5 61°; C2-C4-C7-N8 -59°; C4-C7-N8-O9 94°,3.56
5,C1-C2-C4-C5 168°; C2-C4-C7-N8 63°; C4-C7-N8-O9 -25°,4.59

16
CC(=O)[C@H](C#N)C[N+](=O)[O-] conformer 1, 0.00 kcal/mol
C -1.2055 -1.5228 0.9928
C -0.8580 -0.7912 -0.2624
O -1.6398 -0.5492 -1.1477
C 0.6117 -0.3553 -0.4762
C 1.4591 -0.4876 0.7081
N 2.1431 -0.6090 1.6318
C 0.6706 1.0347 -1.0803
N 0.1131 2.0671 -0.1466
O 0.2746 3.2268 -0.4739
O -0.4718 1.6785 0.8528
H -0.5643 -2.3973 1.1092
H -1.0191 -0.8726 1.8469
H -2.2482 -1.8193 0.9615
H 1.0068 -1.0381 -1.2342
H 1.6803 1.3565 -1.3127
H 0.0473 1.0789 -1.9689

16
CC(=O)[C@H](C#N)C[N+](=O)[O-] conformer 2, 0.08 kcal/mol
C -1.8913 -1.1220 -0.6456
C -0.4425 -0.8979 -0.3425
O 0.3690 -1.7767 -0.2065
C -0.0017 0.5765 -0.1916
C -0.0527 1.2320 -1.4988
N -0.0933 1.7278 -2.5425
C 1.3990 0.6726 0.3805
N 1.4252 0.1944 1.8001
O 0.3600 0.0597 2.3832
O 2.5263 0.0033 2.2774
H -2.0699 -2.1738 -0.8401
H -2.1958 -0.5207 -1.5021
H -2.4840 -0.7994 0.2115
H -0.7104 1.0792 0.4670
H 1.7585 1.6979 0.4065
H 2.1035 0.0470 -0.1563

16
CC(=O)[C@H](C#N)C[N+](=O)[O-] conformer 3, 1.12 kcal/mol
C 1.7207 0.9488 1.5039
C 1.2680 0.4517 0.1647
O 2.0011 0.3148 -0.7828
C -0.2360 0.1443 0.0120
C -0.7573 -0.5585 1.1847
N -1.1386 -1.1333 2.1122
C -0.4902 -0.6274 -1.2688
N -1.9501 -0.6749 -1.5970
O -2.3389 -1.6558 -2.2031
O -2.6357 0.2828 -1.2738
H 1.6652 0.1364 2.2287
H 2.7412 1.3086 1.4303
H 1.0607 1.7398 1.8600
H -0.7507 1.1069 -0.0475
H -0.0078 -0.1282 -2.1044
H -0.1515 -1.6559 -1.2189

16
CC(=O)[C@H](C#N)C[N+](=O)[O-] conformer 4, 3.56 kcal/mol
C -1.3014 0.3524 -1.3907
C -1.1414 -0.4884 -0.1582
O -1.7107 -1.5337 0.0214
C -0.1673 0.0173 0.9338
C -0.6149 1.3107 1.4476
N -0.9643 2.3490 1.8172
C 1.2684 0.1755 0.4235
N 1.7441 -1.1519 -0.0654
O 1.6083 -1.3835 -1.2575
O 2.1974 -1.9175 0.7667
H -0.4193 0.2218 -2.0187
H -2.1770 0.0186 -1.9374
H -1.3914 1.4084 -1.1390
H -0.1894 -0.7161 1.7395
H 1.3284 0.8647 -0.4121
H 1.9306 0.4725 1.2295

## CC(=O)[C@H](C#N)Cc1ccc(C)cc1

conformer,shape,relative energy (kcal/mol)
1,C1-C2-C4-C5 16°; C2-C4-C7-C8 59°; C4-C7-C8-C9 -94°,0.00
2,C1-C2-C4-C5 16°; C2-C4-C7-C8 58°; C4-C7-C8-C9 83°,0.02
3,C1-C2-C4-C5 -43°; C2-C4-C7-C8 -171°; C4-C7-C8-C9 -91°,1.24
4,C1-C2-C4-C5 -78°; C2-C4-C7-C8 -72°; C4-C7-C8-C9 -80°,1.39